Distorted molecules: calculated positions (bohr), displacements from the relaxed shape (bohr), forces (hartree/bohr, ±0.00018) and work on the way back, half of force times distance (hartree); atoms in the order of the SMILES, hydrogens last

N[C@H](C(=O)NCc1ccccc1)C(F)F:

atom x y z dx dy dz Fx Fy Fz work
N1 2.804 2.618 -4.313 -0.090 -0.049 -0.024 0.0977 -0.0494 -0.0061 0.0031
C2 4.520 2.360 -2.012 0.097 -0.072 0.010 -0.0927 0.0618 0.0026 0.0067
C3 3.503 0.411 -0.221 0.035 0.050 0.023 -0.0022 -0.0291 0.0383 0.0003
O4 4.169 0.204 2.038 -0.029 -0.066 0.091 -0.0053 0.0125 -0.0369 0.0020
N5 1.846 -1.186 -1.317 -0.035 0.116 -0.001 0.0200 0.0117 0.0164 -0.0003
C6 0.672 -3.237 -0.119 -0.080 0.124 -0.216 0.0486 -0.0230 0.0786 0.0119
C7 -1.812 -2.664 0.976 0.063 0.086 -0.035 -0.0495 -0.0239 -0.0123 0.0024
C8 -2.240 -0.850 2.834 -0.007 -0.004 0.030 0.0048 -0.0138 -0.0142 0.0002
C9 -4.717 -0.397 3.634 -0.068 -0.153 0.006 0.1308 0.1091 0.0729 0.0126
C10 -6.600 -1.589 2.796 0.135 -0.049 0.119 -0.1601 -0.0439 -0.0395 0.0121
C11 -6.460 -3.421 0.986 -0.069 0.017 0.087 0.0940 -0.0318 -0.0290 0.0048
C12 -3.932 -4.090 0.035 0.035 -0.054 -0.034 -0.0350 0.0521 0.0501 0.0029
C13 4.655 4.932 -0.563 0.002 0.059 -0.028 -0.0084 -0.0103 -0.0449 -0.0003
F14 5.891 6.762 -2.058 0.011 0.142 -0.092 -0.0213 -0.0246 0.0225 0.0029
F15 2.265 5.690 -0.029 -0.032 -0.120 0.056 0.0024 0.0082 -0.0101 0.0008
H16 1.415 3.627 -3.898 0.073 -0.096 0.016 -0.0665 0.0491 0.0215 0.0046
H17 3.813 3.524 -5.686 -0.058 -0.052 -0.032 -0.0059 -0.0040 0.0056 -0.0002
H18 6.271 1.926 -2.542 -0.064 0.045 0.019 0.0723 -0.0213 -0.0247 0.0030
H19 1.461 -0.849 -3.072 0.103 0.079 0.038 -0.0081 0.0101 -0.0391 0.0008
H20 0.663 -4.907 -1.237 -0.049 0.128 -0.137 -0.0039 -0.0088 -0.0169 -0.0007
H21 2.024 -3.812 1.618 0.025 -0.084 -0.074 -0.0263 0.0141 -0.0371 -0.0005
H22 -0.620 0.138 3.575 -0.014 -0.012 0.034 -0.0009 0.0053 0.0028 0.0000
H23 -4.852 1.279 4.959 0.057 0.049 -0.060 -0.0064 -0.0262 -0.0136 0.0004
H24 -8.564 -1.001 3.299 0.050 0.069 -0.025 0.0188 -0.0059 0.0027 -0.0002
H25 -7.920 -4.531 0.274 0.081 -0.081 0.120 -0.0296 -0.0090 -0.0061 0.0012
H26 -3.738 -5.586 -1.264 -0.037 -0.070 0.054 0.0049 -0.0126 -0.0153 0.0001
H27 5.525 4.663 1.166 -0.098 0.009 -0.090 0.0275 0.0038 0.0320 0.0028

Sum of the work: 0.0732 hartree. Energy above the relaxed shape: 0.0712 hartree

COC(=O)CC(=O)O/N=C\S:

atom x y z dx dy dz Fx Fy Fz work
C1 -2.736 3.948 1.599 -0.031 -0.007 0.069 -0.0567 -0.0308 -0.0680 0.0014
O2 -2.449 1.337 0.640 -0.055 -0.016 -0.209 -0.0208 -0.0095 0.0523 0.0048
C3 -2.554 0.879 -1.818 -0.384 -0.057 -0.182 0.1019 0.0568 -0.0192 0.0194
O4 -2.070 2.609 -3.303 0.216 0.055 -0.081 -0.0379 -0.0241 0.0024 0.0049
C5 -1.873 -1.887 -2.246 0.000 -0.040 -0.054 0.0611 0.0760 0.0108 0.0018
C6 -0.660 -2.978 0.066 0.104 0.384 0.119 -0.0472 -0.0135 -0.0649 0.0089
O7 -1.598 -4.843 0.744 0.210 0.207 -0.278 -0.0458 -0.0750 0.0590 0.0208
O8 1.638 -2.626 0.761 -0.023 0.175 0.079 0.0558 0.0156 0.0183 -0.0014
N9 2.892 -0.857 -0.713 0.166 -0.077 -0.028 -0.0292 0.0149 -0.0057 0.0029
C10 4.856 -0.156 0.388 -0.091 0.119 0.262 0.0730 0.0385 -0.0211 0.0038
S11 6.546 -1.516 2.905 -0.133 0.155 0.366 0.0354 0.0672 -0.0078 -0.0014
H12 -2.923 3.983 3.594 -0.031 0.016 0.024 -0.0059 -0.0104 0.0142 -0.0002
H13 -1.058 4.845 1.024 0.005 -0.189 0.087 0.0116 0.0238 -0.0111 0.0027
H14 -4.622 4.401 0.464 -0.238 -0.327 -0.174 0.0451 0.0159 0.0329 0.0108
H15 -0.295 -2.041 -3.609 0.427 -0.026 0.274 -0.0250 0.0056 -0.0090 0.0066
H16 -3.636 -2.477 -2.624 0.099 0.161 -0.069 -0.0500 -0.0581 -0.0168 0.0066
H17 5.955 1.405 -0.740 0.073 0.147 0.108 -0.0211 -0.0325 0.0267 0.0017
H18 5.220 -3.415 3.074 0.320 -0.068 -0.110 -0.0443 -0.0603 0.0072 0.0054

Sum of the work: 0.0995 hartree. Energy above the relaxed shape: 0.1025 hartree